**Reaction enthalpies from bond strengths, computed (gas phase, 298.15 K, bond dissociation enthalpies in kcal/mol, machine-learned potential, ±0.6 kcal/mol)**

CC=Cc1cccc(C(C)(C)C)c1 + methane (C) → CC=CC + tert-butylbenzene (CC(C)(C)c1ccccc1); broken C-C in CC=Cc1cccc(C(C)(C)C)c1 116.3, C-H in methane (C) 104.7; formed C-C in CC=CC 101.4, C-H in tert-butylbenzene (CC(C)(C)c1ccccc1) 112.3; ΔH 221.0 - 213.7 = 7.3 kcal/mol